## Calculated conformers (isolated molecules, atoms numbered as in the SMILES, hydrogens last, from a machine-learned potential, ±0.1 kcal/mol)

### C[C@@H](N)C(=O)OCC=O

conformer: shape | energy above the lowest (kcal/mol)
1: C1-C2-N3-H14 64°; C1-C2-C4-O5 -103°; C2-C4-O6-C7 -171°; C4-O6-C7-C8 75°; O6-C7-C8-O9 0° | 0.00
2: C1-C2-N3-H14 -178°; C1-C2-C4-O5 -103°; C2-C4-O6-C7 176°; C4-O6-C7-C8 -74°; O6-C7-C8-O9 -1° | 0.24
3: C1-C2-N3-H14 60°; C1-C2-C4-O5 -35°; C2-C4-O6-C7 168°; C4-O6-C7-C8 -74°; O6-C7-C8-O9 -2° | 0.58
4: C1-C2-N3-H14 66°; C1-C2-C4-O5 -108°; C2-C4-O6-C7 -178°; C4-O6-C7-C8 166°; O6-C7-C8-O9 166° | 1.58
5: C1-C2-N3-H14 -57°; C1-C2-C4-O5 87°; C2-C4-O6-C7 171°; C4-O6-C7-C8 -76°; O6-C7-C8-O9 -1° | 2.06

### CS(=O)(=O)[C@@H]1C[C@@]2(Br)[N@@](CO)[C@@]2(OCc2cn[nH]c2)C1

1: C1-S2-C5-C6 179°; C7-N9-C10-O11 159°; N9-C10-O11-H29 47°; N9-C12-O13-C14 -148°; C12-O13-C14-C15 -93° | 0.00
2: C1-S2-C5-C6 -179°; C7-N9-C10-O11 -81°; N9-C10-O11-H29 -48°; N9-C12-O13-C14 -149°; C12-O13-C14-C15 -95° | 0.40
3: C1-S2-C5-C6 60°; C7-N9-C10-O11 161°; N9-C10-O11-H29 57°; N9-C12-O13-C14 74°; C12-O13-C14-C15 -175° | 0.74
4: C1-S2-C5-C6 60°; C7-N9-C10-O11 162°; N9-C10-O11-H29 57°; N9-C12-O13-C14 72°; C12-O13-C14-C15 -172° | 0.76
5: C1-S2-C5-C6 60°; C7-N9-C10-O11 -77°; N9-C10-O11-H29 -51°; N9-C12-O13-C14 73°; C12-O13-C14-C15 -172° | 1.17

### CS(=O)(=O)[C@@H]1C[C@@]2(Br)[N@](CO)[C@@]2(OCc2cn[nH]c2)C1

1: C1-S2-C5-C6 -177°; C7-N9-C10-O11 -165°; N9-C10-O11-H29 -56°; N9-C12-O13-C14 85°; C12-O13-C14-C15 -151° | 0.00
2: C1-S2-C5-C6 -177°; C7-N9-C10-O11 -167°; N9-C10-O11-H29 -55°; N9-C12-O13-C14 82°; C12-O13-C14-C15 76° | 0.06
3: C1-S2-C5-C6 -62°; C7-N9-C10-O11 -168°; N9-C10-O11-H29 -54°; N9-C12-O13-C14 81°; C12-O13-C14-C15 75° | 0.63
4: C1-S2-C5-C6 -63°; C7-N9-C10-O11 -143°; N9-C10-O11-H29 75°; N9-C12-O13-C14 -152°; C12-O13-C14-C15 164°; hydrogen bond O11-H···O13 2.29 Å | 1.22
5: C1-S2-C5-C6 -176°; C7-N9-C10-O11 -170°; N9-C10-O11-H29 -55°; N9-C12-O13-C14 -150°; C12-O13-C14-C15 164° | 2.36

### CS(=O)(=O)[C@@H]1C[C@]2(Br)[N@@](CO)[C@]2(OCc2cn[nH]c2)C1

1: C1-S2-C5-C6 -127°; C7-N9-C10-O11 171°; N9-C10-O11-H29 46°; N9-C12-O13-C14 -71°; C12-O13-C14-C15 -51° | 0.00
2: C1-S2-C5-C6 -131°; C7-N9-C10-O11 169°; N9-C10-O11-H29 39°; N9-C12-O13-C14 -77°; C12-O13-C14-C15 -73° | 1.36
3: C1-S2-C5-C6 63°; C7-N9-C10-O11 -87°; N9-C10-O11-H29 81°; N9-C12-O13-C14 152°; C12-O13-C14-C15 -164° | 1.79
4: C1-S2-C5-C6 63°; C7-N9-C10-O11 -85°; N9-C10-O11-H29 80°; N9-C12-O13-C14 151°; C12-O13-C14-C15 -163° | 1.81
5: C1-S2-C5-C6 -177°; C7-N9-C10-O11 172°; N9-C10-O11-H29 51°; N9-C12-O13-C14 131°; C12-O13-C14-C15 39° | 3.23